# Reaction enthalpies from bond strengths (computed, isolated molecules, 298.15 K, bond dissociation enthalpies in kcal/mol, ±0.5 kcal/mol)

Brc1cc(Cc2ccccc2)no1 + N (ammonia) → Nc1cc(Cc2ccccc2)no1 + Br (hydrogen bromide): ΔH -8.0 kcal/mol
  broken: C-Br in Brc1cc(Cc2ccccc2)no1 84.2, N-H in N (ammonia) 107.2
  formed: C-N in Nc1cc(Cc2ccccc2)no1 112.2, Br-H in Br (hydrogen bromide) 87.2

O=CCCCC(F)(F)F + F (hydrogen fluoride) → FCCCC(F)(F)F + C=O (formaldehyde): ΔH 18.8 kcal/mol
  broken: C-C in O=CCCCC(F)(F)F 83.7, F-H in F (hydrogen fluoride) 136.3
  formed: C-F in FCCCC(F)(F)F 113.1, C-H in C=O (formaldehyde) 88.1